# Proton affinities (computed, gas phase, 298.15 K, ±0.4 kcal/mol)

## COC(C)(CCl)OC

ion formed         atom  proton affinity (kcal/mol)
COC(C)(CCl)[OH+]C  O     199.6

## C#CC=NC(C)=O

ion formed        atom  proton affinity (kcal/mol)
C#CC=[NH+]C(C)=O  N     210.8
C#CC=NC(C)=[OH+]  O     201.8